Proton affinities of CC(C)c1ccc2ccc(N)nc2c1, computed (isolated molecules, 298.15 K, ±0.6 kcal/mol):

ion formed,atom,proton affinity (kcal/mol)
CC(C)c1ccc2ccc(N)[nH+]c2c1,N,234.7
CC(C)c1ccc2ccc([NH3+])nc2c1,N,212.5